Electron affinities of radicals (calculated, gas phase, 298.15 K, ±0.02 eV):

radical: anion | electron affinity (eV)
NCC1CCC[C]1C(N)=O: NCC1CCC[C-]1C(N)=O | 1.495
[NH]C(=O)C1CCCC1CN: [NH-]C(=O)C1CCCC1CN | 2.844
[CH2]S(=O)(=O)c1ccc(N)cc1N: [CH2-]S(=O)(=O)c1ccc(N)cc1N | 2.208
CS(=O)(=O)c1ccc([NH])cc1N: CS(=O)(=O)c1ccc([NH-])cc1N | 2.498
CS(=O)(=O)c1ccc(N)cc1[NH]: CS(=O)(=O)c1ccc(N)cc1[NH-] | 2.447